Proton affinities of C[Si](C)(C)N1C(=O)CC(=O)NC1=O, computed (isolated molecules, 298.15 K, ±2 kJ/mol)

ion formed	atom	proton affinity (kJ/mol)
C[Si](C)(C)N1C(=O)CC(=O)NC1=[OH+]	O	847.0
C[Si](C)(C)N1C(=O)NC(=O)CC1=[OH+]	O	829.0
C[Si](C)(C)N1C(=O)CC(=[OH+])NC1=O	O	822.2